## Computed geometry (isolated molecules, Å, at the energy minimum)

### c1nnnc2[nH]c(OCC3CCCCC3)nc12, C11H15N5O

32
c1nnnc2[nH]c(OCC3CCCCC3)nc12 C11H15N5O
C -4.562 -1.908 0.653
N -5.312 -2.555 1.562
N -4.792 -3.083 2.655
N -3.485 -3.010 2.925
C -2.750 -2.378 2.037
N -1.394 -2.153 2.053
C -1.125 -1.455 0.905
O 0.124 -1.112 0.675
C 0.332 -0.381 -0.558
C 1.810 -0.077 -0.671
C 2.101 0.564 -2.032
C 1.564 1.990 -2.137
C 2.101 2.860 -1.004
C 1.781 2.249 0.357
C 2.317 0.823 0.459
N -2.166 -1.206 0.152
C -3.207 -1.785 0.854
H -5.086 -1.513 -0.205
H -0.730 -2.437 2.751
H -0.011 -1.004 -1.384
H -0.289 0.512 -0.526
H 2.334 -1.034 -0.619
H 3.185 0.587 -2.170
H 1.695 -0.058 -2.833
H 1.839 2.414 -3.104
H 0.471 1.984 -2.102
H 3.187 2.949 -1.109
H 1.692 3.868 -1.075
H 2.207 2.857 1.155
H 0.698 2.254 0.510
H 2.064 0.385 1.426
H 3.408 0.854 0.402

Rotational constants (GHz): 1.503, 0.188, 0.181

### c1nnnc2c1C[C@H]1CCCC[C@H]1C2, C11H15N3

29
c1nnnc2c1C[C@H]1CCCC[C@H]1C2 C11H15N3
C -2.675 1.519 -1.233
N -3.337 1.311 -2.370
N -2.798 0.533 -3.297
N -1.615 -0.019 -3.123
C -0.925 0.182 -1.990
C -1.436 0.963 -0.964
C -0.711 1.163 0.335
C 0.776 0.817 0.236
C 1.448 0.794 1.626
C 1.687 -0.628 2.145
C 0.502 -1.533 1.830
C 0.289 -1.661 0.310
C 0.956 -0.526 -0.479
C 0.431 -0.455 -1.909
H -3.174 2.164 -0.520
H -1.186 0.537 1.095
H -0.836 2.194 0.670
H 1.249 1.590 -0.378
H 2.396 1.331 1.590
H 0.815 1.333 2.335
H 1.871 -0.599 3.219
H 2.588 -1.044 1.688
H 0.647 -2.518 2.272
H -0.390 -1.117 2.304
H 0.695 -2.607 -0.050
H -0.780 -1.686 0.083
H 2.028 -0.730 -0.529
H 1.109 0.136 -2.531
H 0.377 -1.445 -2.363

Rotational constants (GHz): 1.719, 0.459, 0.419

### c1nnnc2c1C[C@H]1CCCC[C@@H]1C2, C11H15N3

29
c1nnnc2c1C[C@H]1CCCC[C@@H]1C2 C11H15N3
C 0.754 -0.454 -3.550
N 0.153 -1.253 -4.431
N -0.865 -2.003 -4.033
N -1.281 -1.983 -2.783
C -0.689 -1.190 -1.877
C 0.371 -0.364 -2.223
C 1.023 0.558 -1.236
C 0.711 0.198 0.214
C 1.181 1.308 1.150
C 0.829 1.023 2.604
C -0.671 0.799 2.757
C -1.137 -0.332 1.848
C -0.785 -0.079 0.385
C -1.213 -1.263 -0.476
H 1.579 0.129 -3.943
H 2.101 0.574 -1.404
H 0.666 1.576 -1.428
H 1.248 -0.725 0.470
H 2.257 1.455 1.034
H 0.700 2.244 0.844
H 1.160 1.846 3.238
H 1.363 0.129 2.939
H -0.921 0.574 3.794
H -1.201 1.719 2.494
H -2.214 -0.488 1.943
H -0.656 -1.264 2.163
H -1.326 0.815 0.048
H -0.839 -2.189 -0.027
H -2.298 -1.358 -0.513

Rotational constants (GHz): 1.926, 0.415, 0.351

### c1nnnc2c1CC[C@H]1CCCCC[C@H]1CC2, C14H21N3

38
c1nnnc2c1CC[C@H]1CCCCC[C@H]1CC2 C14H21N3
C -3.919 0.682 -0.150
N -4.459 1.349 -1.169
N -3.922 1.216 -2.369
N -2.879 0.436 -2.566
C -2.316 -0.257 -1.560
C -2.825 -0.157 -0.268
C -2.240 -0.832 0.933
C -0.970 -0.129 1.456
C -0.006 0.487 0.434
C 0.907 1.453 1.208
C 2.200 1.895 0.518
C 3.371 0.947 0.776
C 3.276 -0.422 0.112
C 1.957 -1.161 0.334
C 0.780 -0.522 -0.421
C -0.086 -1.606 -1.066
C -1.176 -1.128 -2.027
H -4.401 0.836 0.809
H -2.048 -1.877 0.708
H -2.987 -0.824 1.729
H -1.295 0.686 2.107
H -0.423 -0.826 2.096
H -0.593 1.099 -0.257
H 0.308 2.331 1.457
H 1.176 0.998 2.167
H 2.475 2.877 0.906
H 2.040 2.028 -0.555
H 3.454 0.809 1.859
H 4.299 1.424 0.456
H 3.424 -0.313 -0.967
H 4.102 -1.039 0.474
H 2.080 -2.191 -0.009
H 1.738 -1.225 1.404
H 1.208 0.050 -1.252
H 0.581 -2.227 -1.668
H -0.481 -2.274 -0.302
H -1.637 -2.008 -2.486
H -0.712 -0.585 -2.851

Rotational constants (GHz): 0.977, 0.285, 0.271

### c1nnnc2c1CCC2, C6H7N3

16
c1nnnc2c1CCC2 C6H7N3
C 1.249 -1.011 -1.390
N 0.672 -2.111 -1.905
N -0.559 -2.439 -1.578
N -1.281 -1.704 -0.730
C -0.722 -0.622 -0.208
C 0.572 -0.211 -0.503
C 0.909 1.051 0.235
C -0.182 1.098 1.329
C -1.383 0.326 0.750
H 2.262 -0.824 -1.721
H 0.823 1.904 -0.442
H 1.919 1.054 0.640
H -0.435 2.114 1.618
H 0.183 0.579 2.215
H -1.979 -0.189 1.499
H -2.050 0.985 0.192

Rotational constants (GHz): 3.785, 1.561, 1.138

### c1nnnc2c1CCCCC2, C8H11N3

22
c1nnnc2c1CCCCC2 C8H11N3
C -1.204 1.987 1.202
N -1.355 1.970 2.529
N -1.137 0.848 3.186
N -0.775 -0.257 2.554
C -0.614 -0.268 1.224
C -0.824 0.882 0.465
C -0.642 0.939 -1.020
C 0.786 0.627 -1.479
C 1.146 -0.855 -1.454
C 1.175 -1.506 -0.075
C -0.185 -1.572 0.628
H -1.402 2.940 0.727
H -0.923 1.937 -1.357
H -1.333 0.238 -1.499
H 1.491 1.193 -0.865
H 0.899 0.991 -2.501
H 0.436 -1.398 -2.085
H 2.126 -0.980 -1.918
H 1.887 -0.986 0.570
H 1.544 -2.526 -0.186
H -0.942 -1.910 -0.086
H -0.154 -2.295 1.441

Rotational constants (GHz): 2.211, 0.929, 0.706